Bonds broken and formed, computed (gas phase, 298.15 K, bond dissociation enthalpies in kJ/mol, ±2 kJ/mol)

CC(C)CC(=O)OCCN + N → CN + CCCC(=O)OCCN: ΔH 53.6 kJ/mol
  broken: C-C in CC(C)CC(=O)OCCN 372.9, N-H in N 448.6
  formed: C-N in CN 352.4, C-H in CCCC(=O)OCCN 415.5

C[Si](C)(C)C(O)Cc1ccc(C(F)(F)F)cc1 + BrBr → C[Si](C)(C)C(O)CBr + FC(F)(F)c1ccc(Br)cc1: ΔH -19.0 kJ/mol
  broken: C-C in C[Si](C)(C)C(O)Cc1ccc(C(F)(F)F)cc1 427.1, Br-Br in BrBr 192.5
  formed: C-Br in C[Si](C)(C)C(O)CBr 296.3, C-Br in FC(F)(F)c1ccc(Br)cc1 342.3

CC(=O)OCC1CO1 + [H][H] → OCC1CO1 + CC=O: ΔH 31.8 kJ/mol
  broken: O-C in CC(=O)OCC1CO1 419.2, H-H in [H][H] 435.4
  formed: O-H in OCC1CO1 449.9, C-H in CC=O 372.9

CC(C)c1cc(O)cc(C#N)c1 + ClCl → CC(CCl)c1cc(O)cc(C#N)c1 + Cl: ΔH -117.6 kJ/mol
  broken: C-H in CC(C)c1cc(O)cc(C#N)c1 425.6, Cl-Cl in ClCl 242.0
  formed: C-Cl in CC(CCl)c1cc(O)cc(C#N)c1 354.1, H-Cl in Cl 431.1